Distorted molecules, calculated positions (Å), relaxed positions (Å), forces (eV/Å, ±0.009) and work on the way back, half of force times distance (eV). Atoms in the order of the SMILES, hydrogens last

## CP(C)/C=N/C[SiH3]

Positions:
C1 -1.13 0.32 2.10
P2 -0.37 1.79 1.25
C3 1.34 1.48 1.81
C4 -0.18 0.97 -0.38
N5 -0.76 -0.01 -0.84
C6 -0.46 -0.44 -2.08
Si7 0.15 -2.16 -2.02
H8 -2.15 0.26 1.71
H9 -0.71 -0.59 2.04
H10 -1.22 0.76 3.05
H11 1.34 1.93 2.91
H12 1.74 0.45 1.78
H13 2.19 2.14 1.27
H14 0.79 1.38 -1.01
H15 -1.49 -0.62 -2.65
H16 0.16 0.08 -2.68
H17 1.36 -2.11 -1.26
H18 0.52 -2.74 -3.38
H19 -0.70 -3.14 -1.25

Relaxed positions:
C1 -1.20 0.42 2.08
P2 -0.33 1.77 1.20
C3 1.38 1.56 1.83
C4 -0.10 0.98 -0.42
N5 -0.82 0.01 -0.83
C6 -0.57 -0.51 -2.16
Si7 0.18 -2.23 -2.00
H8 -2.19 0.30 1.66
H9 -0.66 -0.52 1.99
H10 -1.29 0.69 3.13
H11 1.42 1.91 2.87
H12 1.71 0.52 1.79
H13 2.06 2.18 1.25
H14 0.67 1.43 -1.07
H15 -1.52 -0.60 -2.69
H16 0.09 0.13 -2.75
H17 1.48 -2.13 -1.29
H18 0.41 -2.80 -3.35
H19 -0.72 -3.11 -1.24

Forces:
C1 -2.66 4.24 -1.25
P2 0.21 -1.88 -0.84
C3 2.84 2.40 1.28
C4 3.95 2.81 -0.34
N5 -2.30 0.01 2.32
C6 -4.27 -3.93 -2.56
Si7 0.38 -2.00 -0.26
H8 0.18 -0.07 0.09
H9 2.06 -3.05 -0.18
H10 -0.17 -0.25 1.93
H11 0.19 -1.20 -2.00
H12 -0.70 0.52 0.14
H13 -2.16 -1.25 0.95
H14 -1.97 -0.30 1.13
H15 1.88 0.70 0.78
H16 2.04 2.32 -1.81
H17 0.92 -0.01 0.46
H18 -0.43 0.44 0.63
H19 -0.01 0.51 -0.48

Work:
C1 0.32
P2 0.04
C3 0.17
C4 0.18
N5 0.08
C6 0.47
Si7 0.07
H8 -0.01
H9 -0.05
H10 0.09
H11 0.06
H12 0.03
H13 0.11
H14 0.08
H15 -0.04
H16 0.05
H17 0.05
H18 0.02
H19 0.01

Sum of the work: 1.73 eV. Energy above the relaxed shape: 1.78 eV

## CCC(O)(O)CN

Positions:
C1 2.40 0.43 0.47
C2 1.29 0.11 -0.51
C3 -0.25 -0.14 0.04
O4 -0.09 -0.99 1.12
O5 -0.54 1.10 0.73
C6 -1.29 -0.32 -0.83
N7 -2.57 -0.65 -0.13
H8 2.22 1.37 0.92
H9 2.30 -0.47 1.35
H10 3.16 0.48 0.21
H11 1.42 -0.84 -0.97
H12 1.10 0.80 -1.26
H13 -1.08 -1.38 1.13
H14 -0.09 1.18 1.61
H15 -0.92 -1.02 -1.41
H16 -1.44 0.61 -1.61
H17 -3.15 -0.79 -0.76
H18 -2.83 0.37 0.41

Relaxed positions:
C1 2.32 0.36 0.55
C2 1.23 0.09 -0.48
C3 -0.16 -0.01 0.12
O4 -0.16 -1.06 1.05
O5 -0.53 1.21 0.76
C6 -1.24 -0.25 -0.92
N7 -2.49 -0.53 -0.23
H8 2.16 1.32 1.04
H9 2.33 -0.42 1.30
H10 3.29 0.39 0.08
H11 1.44 -0.85 -1.00
H12 1.21 0.88 -1.23
H13 -1.09 -1.29 1.16
H14 -0.05 1.24 1.59
H15 -0.96 -1.12 -1.51
H16 -1.28 0.62 -1.58
H17 -3.18 -0.90 -0.86
H18 -2.85 0.32 0.17

Forces:
C1 -21.57 -4.17 9.63
C2 -2.58 -1.83 0.55
C3 7.79 5.23 6.83
O4 -4.22 -3.55 -0.93
O5 -0.61 1.96 0.59
C6 -5.35 3.90 -2.51
N7 7.48 5.34 8.46
H8 -0.63 1.08 0.96
H9 0.49 2.60 -2.16
H10 20.61 0.49 -8.06
H11 0.91 -0.97 -0.79
H12 0.30 1.64 -1.51
H13 3.01 0.79 0.74
H14 -0.43 -0.73 -1.47
H15 0.64 -4.52 -3.42
H16 0.62 -1.82 2.10
H17 -7.16 -1.65 -7.07
H18 0.70 -3.78 -1.94

Work:
C1 1.39
C2 0.10
C3 0.96
O4 0.30
O5 0.11
C6 0.12
N7 0.20
H8 0.05
H9 0.13
H10 1.84
H11 0.03
H12 0.06
H13 0.03
H14 -0.02
H15 0.38
H16 0.07
H17 0.55
H18 0.32

Sum of the work: 6.64 eV. Energy above the relaxed shape: 6.10 eV